Calculated enthalpies of isomers (isolated molecules, 298.15 K)

C14H31NO5SSi (±0.014 eV):

isomer: relative enthalpy (eV)
CCO[C@]1(NO)[C@H](S(C)(=O)=O)[C@](C)([Si](C)(C)C)[C@@H](CO)[C@H]1C: 0.000
CCO[C@]1(NO)[C@H](C)[C@@H](CO)[C@@](C)([Si](C)(C)C)[C@@H]1S(C)(=O)=O: 0.079
CCO[C@]1(NO)[C@H](C)[C@H](CO)[C@](C)([Si](C)(C)C)[C@@H]1S(C)(=O)=O: 0.138
CCO[C@]1(NO)[C@H](C)[C@H](CO)[C@@](C)([Si](C)(C)C)[C@@H]1S(C)(=O)=O: 0.150

C17H23N3OS (±0.014 eV):

CN(C)[C@H](CO)[C@@H]1CC[C@H](Cc2cccc3cncnc23)S1: 0.000
CN(C)[C@H](CO)[C@@H]1CC[C@@H](Cc2cccc3cncnc23)S1: 0.002
CN(C)[C@H](CO)[C@H]1CC[C@H](Cc2cccc3cncnc23)S1: 0.020
CN(C)[C@H](CO)[C@H]1CC[C@@H](Cc2cccc3cncnc23)S1: 0.020

C15H19P (±0.011 eV):

CP(C)/C=C/C=C/C=C/Cc1ccccc1: 0.000
CP(C)/C=C/C=C\C=C\Cc1ccccc1: 0.053
CP(C)/C=C/C=C/C=C\Cc1ccccc1: 0.055
CP(C)/C=C/C=C\C=C/Cc1ccccc1: 0.128

C19H29NO (±0.013 eV):

CC(=O)N[C@H]1CCCCCC[C@@H]1CCCc1ccccc1: 0.000
CC(=O)N[C@H]1CCCCCC[C@H]1CCCc1ccccc1: 0.008

C5H8N2S (±0.008 eV):

CS[N@]1C[C@H]1CC#N: 0.000
CS[N@]1C[C@@H]1CC#N: 0.059

C8H10O (±0.008 eV):

C#C/C=C\[C@H]1C[C@H]1OC: 0.000
C#C/C=C\[C@H]1C[C@@H]1OC: 0.001
C#C/C=C/[C@H]1C[C@H]1OC: 0.024
C#C/C=C/[C@H]1C[C@@H]1OC: 0.063

C14H12O2S (±0.012 eV):

O=C(O)C/C=C/c1cccc(-c2cccs2)c1: 0.000
O=C(O)C/C=C\c1cccc(-c2cccs2)c1: 0.004

C12H14N2O3 (±0.03 eV):

CC(=O)NCNC(=O)c1cccc(C(C)=O)c1: 0.000
CC(=O)N[C@H](NC(=O)c1ccccc1)C(C)=O: 0.036
CC(=O)CC(=O)Nc1cccc(NC(C)=O)c1: 0.078
CC(=O)NCC(=O)c1cccc(NC(C)=O)c1: 0.089
CC(=O)CNC(=O)c1cccc(NC(C)=O)c1: 0.110